Calculated conformers (isolated molecules, atoms numbered as in the SMILES, hydrogens last, from a machine-learned potential, ±0.1 kcal/mol):

CC(C)(C)CC(=O)/C=C/[C@@H]1CO1

conformer  shape                                                                     relative energy (kcal/mol)
1          C1-C2-C5-C6 -61°; C2-C5-C6-O7 0°; C5-C6-C8-C9 -178°; C8-C9-C10-C11 69°    0.00
2          C1-C2-C5-C6 59°; C2-C5-C6-O7 87°; C5-C6-C8-C9 -179°; C8-C9-C10-C11 68°    0.02
3          C1-C2-C5-C6 -56°; C2-C5-C6-O7 -87°; C5-C6-C8-C9 -179°; C8-C9-C10-C11 69°  0.09
4          C1-C2-C5-C6 180°; C2-C5-C6-O7 1°; C5-C6-C8-C9 -2°; C8-C9-C10-C11 67°      0.75

CC(C)(C)CC(=O)/C=C\[C@@H]1CO1

conformer  shape                                                                       relative energy (kcal/mol)
1          C1-C2-C5-C6 -179°; C2-C5-C6-O7 -3°; C5-C6-C8-C9 -167°; C8-C9-C10-C11 -139°  0.00
2          C1-C2-C5-C6 -64°; C2-C5-C6-O7 83°; C5-C6-C8-C9 -166°; C8-C9-C10-C11 -136°   0.00
3          C1-C2-C5-C6 179°; C2-C5-C6-O7 0°; C5-C6-C8-C9 -168°; C8-C9-C10-C11 -137°    0.00
4          C1-C2-C5-C6 59°; C2-C5-C6-O7 84°; C5-C6-C8-C9 -163°; C8-C9-C10-C11 -138°    0.01

CC(C)(C)CC(=O)/C=C/CN

conformer  shape                                                                                        relative energy (kcal/mol)
1          C1-C2-C5-C6 179°; C2-C5-C6-O7 2°; C5-C6-C8-C9 176°; C8-C9-C10-N11 -5°; C9-C10-N11-H27 -70°   0.00
2          C1-C2-C5-C6 -61°; C2-C5-C6-O7 -1°; C5-C6-C8-C9 180°; C8-C9-C10-N11 -1°; C9-C10-N11-H27 -59°  0.02
3          C1-C2-C5-C6 62°; C2-C5-C6-O7 -1°; C5-C6-C8-C9 0°; C8-C9-C10-N11 0°; C9-C10-N11-H27 59°       0.05
4          C1-C2-C5-C6 -65°; C2-C5-C6-O7 84°; C5-C6-C8-C9 -176°; C8-C9-C10-N11 5°; C9-C10-N11-H27 69°   0.07
5          C1-C2-C5-C6 62°; C2-C5-C6-O7 -1°; C5-C6-C8-C9 0°; C8-C9-C10-N11 125°; C9-C10-N11-H27 174°    0.25

CC(C)(C)CC(=O)/C=C\CN

conformer  shape                                                                                          relative energy (kcal/mol)
1          C1-C2-C5-C6 67°; C2-C5-C6-O7 -82°; C5-C6-C8-C9 -157°; C8-C9-C10-N11 -81°; C9-C10-N11-H27 -54°  0.00
2          C1-C2-C5-C6 -62°; C2-C5-C6-O7 84°; C5-C6-C8-C9 -167°; C8-C9-C10-N11 164°; C9-C10-N11-H27 173°  0.08
3          C1-C2-C5-C6 180°; C2-C5-C6-O7 1°; C5-C6-C8-C9 170°; C8-C9-C10-N11 -166°; C9-C10-N11-H27 72°    0.09
4          C1-C2-C5-C6 59°; C2-C5-C6-O7 85°; C5-C6-C8-C9 156°; C8-C9-C10-N11 87°; C9-C10-N11-H27 -74°     0.19

CC(C)(C)CC(=O)/C=C\S

conformer  shape                                                                    relative energy (kcal/mol)
1          C1-C2-C5-C6 -63°; C2-C5-C6-O7 84°; C5-C6-C8-C9 179°; C8-C9-S10-H24 0°    0.00
2          C1-C2-C5-C6 180°; C2-C5-C6-O7 0°; C5-C6-C8-C9 179°; C8-C9-S10-H24 0°     0.35
3          C1-C2-C5-C6 -170°; C2-C5-C6-O7 -41°; C5-C6-C8-C9 179°; C8-C9-S10-H24 0°  1.02

CC(C)(C)CC(=O)/C=C\[SiH3]

conformer  shape                                                relative energy (kcal/mol)
1          C1-C2-C5-C6 -63°; C2-C5-C6-O7 87°; C5-C6-C8-C9 178°  0.00
2          C1-C2-C5-C6 61°; C2-C5-C6-O7 0°; C5-C6-C8-C9 -179°   0.07